# Isomers of C12H13N7O4S (calculated, gas phase, 298.15 K, ±1.4 kJ/mol)

isomer: enthalpy above the lowest of these (kJ/mol)
- NC(=O)c1nc(Cc2cnns2)nc2c1[C@@H](N)CO[C@@]2(O)C(N)=O: 0.0
- NC(=O)c1nc(Cc2cnns2)nc2c1[C@@H](N)CO[C@]2(O)C(N)=O: 12.1